Calculated positions (pm) and forces (nN, ±0.014), distorted molecules. Atoms in the order of the SMILES, hydrogens last

**O=C(/C=C/[C@H]1CO1)Cc1ccccc1**

Energy above the relaxed shape: 644 zJ

26
positions, forces
O 106.6 -268.4 -84.6 -0.453 -5.951 -3.608
C 120.9 -156.5 -55.3 -2.012 5.918 3.638
C 84.9 -32.8 -140.2 3.499 0.013 1.817
C 58.1 -49.1 -269.4 -3.090 -5.142 -2.019
C 20.3 62.8 -359.2 -1.951 0.386 8.404
C -88.3 164.3 -328.0 2.410 -4.313 1.550
O 53.0 181.2 -292.0 -2.437 3.414 -0.795
C 151.0 -123.0 90.5 -3.569 -8.618 3.010
C 37.6 -51.0 163.2 4.677 -2.151 -1.428
C 62.1 80.5 198.2 -8.510 0.458 4.095
C -64.2 134.5 269.6 10.216 2.913 -0.329
C -168.7 57.6 303.2 3.163 1.877 -3.316
C -181.7 -62.3 245.9 -3.394 -7.483 1.946
C -76.4 -128.1 194.7 1.948 -1.023 -4.071
H 114.2 67.2 -94.8 -1.534 -2.151 -1.139
H 46.5 -162.7 -310.3 0.566 4.478 1.638
H 60.0 57.8 -447.8 2.690 -0.381 -8.185
H -133.7 215.9 -409.1 0.320 1.288 -0.717
H -154.3 131.6 -246.9 0.628 0.803 -0.190
H 198.9 -226.8 154.5 -3.067 4.410 -3.237
H 230.0 -67.7 85.8 7.665 6.191 0.166
H 155.2 135.7 202.0 -0.267 -0.305 -0.959
H -49.7 235.1 320.0 -0.794 -1.882 -1.408
H -235.0 116.6 344.9 -6.469 2.678 3.975
H -261.6 -134.3 267.3 -0.713 1.542 0.040
H -85.2 -236.3 156.9 0.476 3.026 1.121

**C#CCN(C)/C=C\C=C**

Energy above the relaxed shape: 35 zJ

20
positions, forces
C -25.2 -336.8 78.3 -1.132 1.803 -2.325
C -69.6 -266.3 -11.3 1.657 -1.364 1.806
C -113.7 -172.3 -115.1 -2.506 1.999 3.056
N -87.5 -28.8 -79.4 0.159 -1.733 -0.986
C -158.0 21.6 37.2 0.216 0.702 -2.205
C 42.3 9.1 -107.5 0.021 1.958 2.335
C 124.4 102.3 -49.0 -0.265 -0.852 -1.843
C 105.8 187.9 65.7 -1.144 -0.621 1.448
C 197.3 275.7 108.2 0.245 -0.321 -1.402
H 15.6 -398.9 153.2 0.079 -0.311 0.388
H -69.6 -194.3 -208.9 0.538 -0.226 -1.374
H -224.0 -181.2 -119.5 0.844 -0.049 -0.634
H -259.7 -12.1 30.2 -0.751 -0.600 0.327
H -162.6 130.6 30.3 0.334 -0.289 0.257
H -110.6 -11.1 126.7 0.285 -0.271 1.587
H 78.5 -43.5 -191.3 0.942 -0.609 -1.307
H 217.5 116.9 -105.4 -0.489 -0.063 0.593
H 17.0 174.0 128.3 0.515 0.144 -0.560
H 284.6 287.9 46.8 0.671 0.320 0.071
H 185.8 337.2 194.0 -0.222 0.384 0.766